**Reaction thermochemistry, computed (gas phase, 298.15 K, from a machine-learned potential, ±0.7 kcal/mol)**

reaction: type; ΔH (kcal/mol)
- COCC(=O)NCS(C)(=O)=O + methane (C) → CCOC + CS(=O)(=O)CNC=O: exchange of groups with methane; 9.0
- COCC(=O)NCS(C)(=O)=O + chlorine (ClCl) → COC(Cl)C(=O)NCS(C)(=O)=O + hydrogen chloride (Cl): chlorination of a saturated carbon; -29.8
- COCC(=O)NCS(C)(=O)=O + water (O) → COCC(=O)O + CS(=O)(=O)CN: hydrolysis of the C(=O)-N bond; 8.7
- COCC(=O)NCS(C)(=O)=O + methane (C) → CC(=O)NCS(C)(=O)=O + dimethyl ether (COC): exchange of groups with methane; 5.3
- COCC(=O)NCS(C)(=O)=O + chlorine (ClCl) → COCC(=O)NCS(=O)(=O)CCl + hydrogen chloride (Cl): chlorination of a saturated carbon; -21.8
- c1ccc(COc2cccc(C3CC3)c2)cc1 + hydrogen ([H][H]) → CC(C)c1cccc(OCc2ccccc2)c1: opening of the three-membered ring with hydrogen; -35.9
- c1ccc(COc2cccc(C3CC3)c2)cc1 + chlorine (ClCl) → Clc1c(OCc2ccccc2)cccc1C1CC1 + hydrogen chloride (Cl): chlorination of the aromatic ring; -26.7
- c1ccc(COc2cccc(C3CC3)c2)cc1 + chlorine (ClCl) → Clc1cc(OCc2ccccc2)cc(C2CC2)c1 + hydrogen chloride (Cl): chlorination of the aromatic ring; -28.6
- c1ccc(COc2cccc(C3CC3)c2)cc1 + chlorine (ClCl) → ClC1(c2cccc(OCc3ccccc3)c2)CC1 + hydrogen chloride (Cl): chlorination of a saturated carbon; -28.3
- c1ccc(COc2cccc(C3CC3)c2)cc1 + nitric acid (O[N+](=O)[O-]) → O=[N+]([O-])c1ccc(OCc2ccccc2)cc1C1CC1 + water (O): nitration of the aromatic ring with nitric acid; -28.8
- c1ccc(COc2cccc(C3CC3)c2)cc1 + chlorine (ClCl) → ClC(Oc1cccc(C2CC2)c1)c1ccccc1 + hydrogen chloride (Cl): chlorination of a saturated carbon; -30.7
- c1ccc(COc2cccc(C3CC3)c2)cc1 + hydrogen ([H][H]) → CCCc1cccc(OCc2ccccc2)c1: opening of the three-membered ring with hydrogen; -35.4
- c1ccc(COc2cccc(C3CC3)c2)cc1 + nitric acid (O[N+](=O)[O-]) → O=[N+]([O-])c1c(OCc2ccccc2)cccc1C1CC1 + water (O): nitration of the aromatic ring with nitric acid; -25.2
- C=CC(C)CC(=O)OC + chlorine (ClCl) → C=CC(C)(Cl)CC(=O)OC + hydrogen chloride (Cl): chlorination of a saturated carbon; -30.3
- C=CC(C)CC(=O)OC + chlorine (ClCl) → C=CC(C)C(Cl)C(=O)OC + hydrogen chloride (Cl): chlorination of a saturated carbon; -26.5
- C=CC(C)CC(=O)OC + water (O) → COC(=O)CC(C)C(C)O: addition of water to the C=C bond; -12.1
- C=CC(C)CC(=O)OC + hydrogen bromide (Br) → COC(=O)CC(C)C(C)Br: addition of hydrogen bromide to the C=C bond; -20.2
- C=CC(C)CC(=O)OC + bromine (BrBr) → COC(=O)CC(C)C(Br)CBr: addition of bromine to the C=C bond; -29.5
- C=CC(C)CC(=O)OC + hydrogen ([H][H]) → CCC(C)CC(=O)OC: hydrogenation of the C=C bond; -30.0
- C=CC(C)CC(=O)OC + water (O) → COC(=O)CC(C)CCO: addition of water to the C=C bond; -10.8
- C=CC(C)CC(=O)OC + hydrogen bromide (Br) → COC(=O)CC(C)CCBr: addition of hydrogen bromide to the C=C bond; -17.3